# Isomers, computed (isolated molecules, 298.15 K, ±1.4 kJ/mol)

## C19H27NO4

| isomer | relative enthalpy (kJ/mol) |
| --- | --- |
| CC(=O)O[C@@H](C)Cc1ccccc1CO[C@@H]1CCC[C@@H](C(C)=O)N1 | 0.0 |
| CC(=O)O[C@@H](C)Cc1ccccc1CO[C@H]1CCC[C@@H](C(C)=O)N1 | 15.4 |
| CC(=O)O[C@@H](C)Cc1ccccc1CO[C@H]1CCC[C@H](C(C)=O)N1 | 16.0 |
| CC(=O)O[C@@H](C)Cc1ccccc1CO[C@@H]1CCC[C@H](C(C)=O)N1 | 18.5 |

## C8H7N3S

| isomer | relative enthalpy (kJ/mol) |
| --- | --- |
| Nc1ccnc(-c2cccs2)n1 | 0.0 |
| SCc1nccc2cncnc12 | 44.4 |
| C[C@@H]1Cc2c(C#N)ncnc2S1 | 54.0 |
| c1cnc(Cc2cscn2)nc1 | 59.6 |
| Sc1cc(-c2ccncc2)[nH]n1 | 94.4 |
| C(=N\c1cc[nH]c1)/c1ccsn1 | 116.7 |
| C=Cc1nc(C#N)cc(SC)n1 | 117.4 |
| c1ccc(Nc2csnn2)cc1 | 130.4 |
| N#CC(N)(C#N)Cc1cccs1 | 136.7 |
| C=C[C@@H]1C[C@@H](C#N)c2nsnc21 | 149.1 |
| c1ccc(Cc2nnns2)cc1 | 156.6 |
| c1csc(Cc2nccnn2)c1 | 176.0 |

## C8H11F2N5O2S

| isomer | relative enthalpy (kJ/mol) |
| --- | --- |
| N[C@@H]1[C@H](NC(=O)Nc2conn2)CS[C@H]1C(F)F | 0.0 |
| N[C@H]1[C@@H](C(F)F)SC[C@H]1NC(=O)Nc1conn1 | 1.8 |
| N[C@@H]1[C@@H](C(F)F)SC[C@H]1NC(=O)Nc1conn1 | 2.9 |
| N[C@@H]1[C@@H](NC(=O)Nc2conn2)CS[C@@H]1C(F)F | 4.9 |